Conformers, computed (isolated molecules, atoms numbered as in the SMILES, hydrogens last, from a machine-learned potential, ±0.1 kcal/mol)

**C=C(C)C/C(O)=C\[S@@](C)=O**

| conformer | shape | ΔE (kcal/mol) |
| --- | --- | --- |
| 1 | C1-C2-C4-C5 107°; C2-C4-C5-O6 -55°; C4-C5-O6-H18 13°; C5-C7-S8-C9 141° | 0.00 |
| 2 | C1-C2-C4-C5 -109°; C2-C4-C5-O6 52°; C4-C5-O6-H18 -11°; C5-C7-S8-C9 137° | 0.45 |
| 3 | C1-C2-C4-C5 -108°; C2-C4-C5-O6 52°; C4-C5-O6-H18 -13°; C5-C7-S8-C9 -88° | 0.82 |
| 4 | C1-C2-C4-C5 109°; C2-C4-C5-O6 -58°; C4-C5-O6-H18 15°; C5-C7-S8-C9 -130° | 0.86 |
| 5 | C1-C2-C4-C5 116°; C2-C4-C5-O6 91°; C4-C5-O6-H18 -179°; C5-C7-S8-C9 115° | 1.46 |

**CP(C)[C@@H]1CC[C@@H]2[C@@H](CC[C@@H]2S(=O)(=O)Nc2cn[nH]c2)C1**

| conformer | shape | ΔE (kcal/mol) |
| --- | --- | --- |
| 1 | C1-P2-C4-C5 -170°; C10-C11-S12-O13 -179°; C11-S12-N15-C16 59°; S12-N15-C16-C17 -119°; P2 on C4 equatorial; C11 on C7 equatorial; C9 on C8 axial | 0.00 |
| 2 | C1-P2-C4-C5 -169°; C10-C11-S12-O13 -62°; C11-S12-N15-C16 -59°; S12-N15-C16-C17 123°; P2 on C4 equatorial; C11 on C7 equatorial; C9 on C8 axial | 0.77 |
| 3 | C1-P2-C4-C5 -58°; C10-C11-S12-O13 -179°; C11-S12-N15-C16 59°; S12-N15-C16-C17 -120°; P2 on C4 equatorial; C11 on C7 equatorial; C9 on C8 axial | 0.91 |
| 4 | C1-P2-C4-C5 74°; C10-C11-S12-O13 -45°; C11-S12-N15-C16 59°; S12-N15-C16-C17 -121°; P2 on C4 equatorial; C11 on C7 equatorial; C9 on C8 axial | 1.19 |
| 5 | C1-P2-C4-C5 -170°; C10-C11-S12-O13 -179°; C11-S12-N15-C16 57°; S12-N15-C16-C17 59°; P2 on C4 equatorial; C11 on C7 equatorial; C9 on C8 axial | 1.38 |

**CP(C)[C@@H]1CC[C@@H]2[C@H](CC[C@H]2S(=O)(=O)Nc2cn[nH]c2)C1**

| conformer | shape | ΔE (kcal/mol) |
| --- | --- | --- |
| 1 | C1-P2-C4-C5 -169°; C10-C11-S12-O13 70°; C11-S12-N15-C16 63°; S12-N15-C16-C17 -135°; P2 on C4 equatorial; C11 on C7 equatorial; C9 on C8 equatorial | 0.00 |
| 2 | C1-P2-C4-C5 -178°; C10-C11-S12-O13 50°; C11-S12-N15-C16 -58°; S12-N15-C16-C17 117°; P2 on C4 equatorial; C11 on C7 equatorial; C9 on C8 equatorial | 0.18 |
| 3 | C1-P2-C4-C5 -69°; C10-C11-S12-O13 -65°; C11-S12-N15-C16 80°; S12-N15-C16-C17 -143°; P2 on C4 equatorial; C11 on C7 equatorial; C9 on C8 equatorial | 0.31 |
| 4 | C1-P2-C4-C5 52°; C10-C11-S12-O13 -52°; C11-S12-N15-C16 91°; S12-N15-C16-C17 -136°; P2 on C4 equatorial; C11 on C7 equatorial; C9 on C8 equatorial | 0.47 |
| 5 | C1-P2-C4-C5 -170°; C10-C11-S12-O13 70°; C11-S12-N15-C16 61°; S12-N15-C16-C17 43°; P2 on C4 equatorial; C11 on C7 equatorial; C9 on C8 equatorial | 1.42 |

**ClC[C@@H]1C[C@H]1C1CC1**

| conformer | shape | ΔE (kcal/mol) |
| --- | --- | --- |
| 1 | Cl1-C2-C3-C4 151°; C4-C5-C6-C7 131° | 0.00 |
| 2 | Cl1-C2-C3-C4 152°; C4-C5-C6-C7 16° | 0.18 |
| 3 | Cl1-C2-C3-C4 -82°; C4-C5-C6-C7 -57° | 0.33 |
| 4 | Cl1-C2-C3-C4 -83°; C4-C5-C6-C7 56° | 0.47 |
| 5 | Cl1-C2-C3-C4 37°; C4-C5-C6-C7 16° | 1.26 |

**ClCCc1ccncc1**

| conformer | shape | ΔE (kcal/mol) |
| --- | --- | --- |
| 1 | Cl1-C2-C3-C4 180°; C2-C3-C4-C5 89° | 0.00 |
| 2 | Cl1-C2-C3-C4 67°; C2-C3-C4-C5 83° | 0.32 |

**C=CC[C@@H](C=O)CP(C)C**

| conformer | shape | ΔE (kcal/mol) |
| --- | --- | --- |
| 1 | C1-C2-C3-C4 117°; C2-C3-C4-C5 168°; C3-C4-C5-O6 -4°; C3-C4-C7-P8 162°; C4-C7-P8-C9 -179° | 0.00 |
| 2 | C1-C2-C3-C4 -120°; C2-C3-C4-C5 68°; C3-C4-C5-O6 124°; C3-C4-C7-P8 72°; C4-C7-P8-C9 79° | 0.16 |
| 3 | C1-C2-C3-C4 121°; C2-C3-C4-C5 67°; C3-C4-C5-O6 -126°; C3-C4-C7-P8 68°; C4-C7-P8-C9 176° | 0.37 |
| 4 | C1-C2-C3-C4 -129°; C2-C3-C4-C5 -66°; C3-C4-C5-O6 130°; C3-C4-C7-P8 75°; C4-C7-P8-C9 167° | 0.43 |
| 5 | C1-C2-C3-C4 113°; C2-C3-C4-C5 -65°; C3-C4-C5-O6 135°; C3-C4-C7-P8 65°; C4-C7-P8-C9 -95° | 0.44 |